Calculated tautomeric equilibria (isolated molecules, 298.15 K, ±1.4 to 4 kJ/mol):

tautomer A,tautomer B,ΔH (A to B) (kJ/mol),ΔG (A to B) (kJ/mol)
CC(=O)c1ncccc1Oc1cn[nH]c1OC(C)NO,C=C(O)c1ncccc1Oc1cn[nH]c1OC(C)NO,29,34
CC(=O)c1ncccc1Oc1cn[nH]c1OC(C)NO,CC(=O)c1ncccc1Oc1c[nH]nc1OC(C)NO,7,5
CC(=O)c1ncccc1Oc1cn[nH]c1OC(C)NO,C=C(O)c1ncccc1Oc1c[nH]nc1OC(C)NO,25,28
N#Cc1cc(Cl)cc(C(N)=O)c1,N#Cc1cc(Cl)cc(C(=N)O)c1,49,50
CC(C)(C)C=CC=C=O,CC(C)(C)C=CC#CO,131,125
O=C(O)C1CC1=O,O=C1CC1=C(O)O,117,115
O=C(O)C1CC1=O,O=C(O)C1=C(O)C1,89,88
O=C(O)C1CC1=O,OC1=CC1=C(O)O,243,240
O=C(O)C1CC1=O,O=C(O)C1C=C1O,86,85
C=CCNC=Cc1cccs1,C=CCN=CCc1cccs1,4,2
N#Cc1ccc(C(CC2CO2)=NO)cc1,N#Cc1ccc(C(CC2CO2)N=O)cc1,83,80
C#CCCC(C=O)OC(C)=O,C#CCCC(=CO)OC(C)=O,31,32
C#CCCC(C=O)OC(C)=O,C#CCCC(=CO)OC(=C)O,135,139
C#CCCC(C=O)OC(C)=O,C#CCCC(C=O)OC(=C)O,111,111
COC(=O)c1coc(C(C)C)n1,COC(=O)C1=COC(=C(C)C)N1,92,89
C#CCC(=S)C#C,C#CC=C(S)C#C,-27,-26
O=C(Cc1ccc(Cl)cc1)SCCl,OC(=Cc1ccc(Cl)cc1)SCCl,58,58
NC(=O)c1c[nH]c(O)n1,N=C(O)C1C=NC(=O)N1,80,82
NC(=O)c1c[nH]c(O)n1,NC(O)=C1C=NC(O)=N1,77,78
NC(=O)c1c[nH]c(O)n1,N=C(O)c1cnc(O)[nH]1,58,59
NC(=O)c1c[nH]c(O)n1,NC(O)=C1C=NC(=O)N1,96,96
C#CC(N)CC(C)=O,C#CC(N)CC(=C)O,40,45
C#CC(N)CC(C)=O,C#CC(N)C=C(C)O,31,35